## Geometry and vibrations, computed (isolated molecules, Å, at the energy minimum)

### COC[C@H](O)/C=C\C(=O)C(C)(C)C, C10H18O3

Vibrational wavenumbers, cm⁻¹: 25, 40, 57, 97, 119, 132, 151, 189, 203, 230, 238, 250, 269, 295, 319, 355, 358, 375, 394, 428, 449, 452, 530, 554, 633, 715, 813, 824, 867, 927, 955, 961, 967, 988, 1016, 1031, 1046, 1066, 1103, 1106, 1122, 1172, 1188, 1229, 1232, 1244, 1263, 1272, 1283, 1310, 1348, 1380, 1401, 1406, 1424, 1432, 1463, 1479, 1484, 1489, 1491, 1500, 1506, 1506, 1512, 1522, 1525, 1670, 1733, 2991, 3002, 3033, 3034, 3043, 3056, 3060, 3071, 3108, 3110, 3117, 3119, 3121, 3132, 3143, 3162, 3193, 3803
Zero-point energy: 708.2 kJ/mol
Entropy at 298.15 K (vibrations below 60 cm^-1 counted as 60): 518.6 J/(mol K)
Rotational constants (GHz): 1.524, 0.356, 0.322

31
COC[C@H](O)/C=C\C(=O)C(C)(C)C C10H18O3
C 3.9021 -2.2695 -1.6621
O 2.7497 -2.5057 -0.8858
C 1.6682 -1.6899 -1.2885
C 0.4828 -2.0947 -0.4302
O 0.2497 -3.4893 -0.5618
C -0.7639 -1.4077 -0.8855
C -1.2113 -0.1953 -0.5300
C -0.5299 0.6924 0.4442
O 0.6378 0.5202 0.7458
C -1.3512 1.8274 1.0539
C -1.7379 2.8059 -0.0612
C -2.6146 1.2541 1.7025
C -0.5165 2.5510 2.1019
H 4.2348 -1.2328 -1.5626
H 4.6809 -2.9327 -1.2981
H 3.7127 -2.4790 -2.7190
H 1.8962 -0.6325 -1.1343
H 1.4397 -1.8682 -2.3465
H 0.7126 -1.8356 0.6052
H 1.1136 -3.9064 -0.4867
H -1.3540 -1.9958 -1.5791
H -2.1536 0.1405 -0.9398
H -2.3765 2.3422 -0.8119
H -0.8520 3.2005 -0.5591
H -2.2857 3.6441 0.3704
H -3.2563 0.7532 0.9790
H -3.1874 2.0638 2.1560
H -2.3612 0.5388 2.4854
H -1.1052 3.3551 2.5441
H 0.3831 2.9765 1.6617
H -0.2067 1.8698 2.8924

### O=C(Br)CC(=O)CCO, C5H7BrO3

Vibrational wavenumbers, cm⁻¹: 32, 38, 60, 141, 157, 197, 239, 348, 366, 433, 470, 503, 506, 621, 720, 788, 906, 910, 966, 979, 1064, 1103, 1119, 1217, 1225, 1259, 1324, 1401, 1405, 1430, 1439, 1446, 1512, 1771, 1847, 3032, 3037, 3067, 3082, 3114, 3131, 3816
Zero-point energy: 312.3 kJ/mol
Entropy at 298.15 K (vibrations below 60 cm^-1 counted as 60): 427.3 J/(mol K)
Rotational constants (GHz): 3.988, 0.381, 0.370

16
O=C(Br)CC(=O)CCO C5H7BrO3
O -1.5460 1.9507 -0.8137
C -2.1846 1.1032 -0.2917
Br -4.0683 1.3896 0.1386
C -1.7166 -0.2681 0.1191
C -0.2685 -0.4982 -0.2867
O -0.0139 -1.2043 -1.2374
C 0.7938 0.1689 0.5454
C 2.1864 -0.0121 -0.0315
O 2.5851 -1.3674 -0.0412
H -2.3569 -1.0072 -0.3587
H -1.8466 -0.3486 1.1996
H 0.5423 1.2287 0.6366
H 0.7442 -0.2589 1.5510
H 2.2237 0.4150 -1.0367
H 2.9074 0.5183 0.5863
H 2.0183 -1.8095 -0.6791

### CC(=O)c1ncc(C(F)(F)F)nn1, C6H4F3N3O

Vibrational wavenumbers, cm⁻¹: 20, 30, 58, 134, 152, 189, 232, 269, 334, 376, 396, 427, 481, 499, 586, 588, 628, 641, 652, 748, 828, 834, 978, 980, 1048, 1055, 1066, 1142, 1158, 1212, 1225, 1303, 1334, 1389, 1410, 1443, 1468, 1476, 1569, 1603, 1782, 3059, 3131, 3175, 3205
Zero-point energy: 277.0 kJ/mol
Entropy at 298.15 K (vibrations below 60 cm^-1 counted as 60): 445.6 J/(mol K)
Rotational constants (GHz): 2.304, 0.404, 0.367

17
CC(=O)c1ncc(C(F)(F)F)nn1 C6H4F3N3O
C -1.0881 -2.8390 -1.1848
C -0.5265 -2.3542 0.1184
O -0.3666 -3.0599 1.0833
C -0.1461 -0.8853 0.2049
N 0.4143 -0.4592 1.3432
C 0.7274 0.8229 1.3625
C 0.4650 1.6225 0.2488
C 0.7986 3.0952 0.2068
F 1.6296 3.3720 -0.7919
F 1.3867 3.4713 1.3468
F -0.2963 3.8322 0.0504
N -0.0964 1.1425 -0.8487
N -0.4092 -0.1476 -0.8737
H -1.2732 -3.9050 -1.1082
H -2.0097 -2.3066 -1.4153
H -0.3961 -2.6254 -1.9975
H 1.1867 1.2236 2.2551

### O=C(O)/C=C/[C@H]1C[C@H]1c1ccc(Cl)cc1, C12H11ClO2

Vibrational wavenumbers, cm⁻¹: 22, 28, 42, 89, 103, 139, 172, 188, 272, 306, 328, 340, 370, 415, 457, 465, 523, 565, 607, 639, 645, 649, 729, 756, 772, 840, 844, 846, 872, 874, 927, 948, 965, 983, 1009, 1013, 1035, 1071, 1080, 1120, 1122, 1132, 1144, 1188, 1195, 1213, 1251, 1269, 1302, 1315, 1325, 1368, 1401, 1429, 1433, 1496, 1535, 1616, 1648, 1704, 1797, 3145, 3150, 3161, 3177, 3182, 3186, 3199, 3212, 3213, 3240, 3776
Zero-point energy: 529.8 kJ/mol
Entropy at 298.15 K (vibrations below 60 cm^-1 counted as 60): 493.7 J/(mol K)
Rotational constants (GHz): 0.740, 0.275, 0.218

26
O=C(O)/C=C/[C@H]1C[C@H]1c1ccc(Cl)cc1 C12H11ClO2
O 0.4576 0.3497 3.5423
C 1.6035 0.2636 3.1772
O 2.6413 0.6419 3.9573
C 2.0670 -0.2435 1.8753
C 1.1778 -0.6517 0.9635
C 1.5305 -1.1702 -0.3585
C 0.6541 -2.2413 -0.9745
C 0.6257 -0.8632 -1.5450
C -0.5666 0.0159 -1.3814
C -1.8596 -0.4930 -1.4737
C -2.9689 0.3359 -1.3406
C -2.7754 1.6896 -1.1113
Cl -4.1481 2.7309 -0.9412
C -1.4966 2.2241 -1.0137
C -0.4013 1.3828 -1.1506
H 2.2512 0.9556 4.7824
H 3.1327 -0.2679 1.6971
H 0.1255 -0.5892 1.2200
H 2.5883 -1.2249 -0.5743
H -0.1968 -2.5536 -0.3860
H 1.1413 -3.0260 -1.5318
H 1.1637 -0.7265 -2.4746
H -2.0055 -1.5494 -1.6546
H -3.9708 -0.0601 -1.4129
H -1.3677 3.2797 -0.8270
H 0.5972 1.7907 -1.0633